Conformers (computed, gas phase, atoms numbered as in the SMILES, hydrogens last, from a machine-learned potential, ±0.4 kJ/mol)

C#CCCC(=O)ON=C

conformer: shape, ΔE (kJ/mol)
1: C2-C3-C4-C5 180°; C3-C4-C5-O6 0°; C4-C5-O7-N8 0°; C5-O7-N8-C9 180°, 0.0
2: C2-C3-C4-C5 180°; C3-C4-C5-O6 0°; C4-C5-O7-N8 180°; C5-O7-N8-C9 180°, 0.7
3: C2-C3-C4-C5 -69°; C3-C4-C5-O6 -28°; C4-C5-O7-N8 175°; C5-O7-N8-C9 176°, 3.4
4: C2-C3-C4-C5 73°; C3-C4-C5-O6 8°; C4-C5-O7-N8 -1°; C5-O7-N8-C9 180°, 4.0

C#CCCC(=O)O/N=C/C

1: C2-C3-C4-C5 -180°; C3-C4-C5-O6 0°; C4-C5-O7-N8 0°; C5-O7-N8-C9 180°, 0.0
2: C2-C3-C4-C5 -180°; C3-C4-C5-O6 0°; C4-C5-O7-N8 180°; C5-O7-N8-C9 -180°, 0.6
3: C2-C3-C4-C5 70°; C3-C4-C5-O6 30°; C4-C5-O7-N8 -177°; C5-O7-N8-C9 -179°, 3.5

C#CCCC(=O)O/N=C\C

1: C2-C3-C4-C5 -179°; C3-C4-C5-O6 0°; C4-C5-O7-N8 0°; C5-O7-N8-C9 180°, 0.0
2: C2-C3-C4-C5 180°; C3-C4-C5-O6 0°; C4-C5-O7-N8 180°; C5-O7-N8-C9 -179°, 2.7
3: C2-C3-C4-C5 73°; C3-C4-C5-O6 8°; C4-C5-O7-N8 -2°; C5-O7-N8-C9 179°, 4.1
4: C2-C3-C4-C5 -73°; C3-C4-C5-O6 -10°; C4-C5-O7-N8 3°; C5-O7-N8-C9 -180°, 4.1

C#CCCC(=O)O/N=C/C(=C)C

1: C2-C3-C4-C5 -180°; C3-C4-C5-O6 0°; C4-C5-O7-N8 0°; C5-O7-N8-C9 -180°; N8-C9-C10-C11 -180°, 0.0
2: C2-C3-C4-C5 180°; C3-C4-C5-O6 0°; C4-C5-O7-N8 180°; C5-O7-N8-C9 180°; N8-C9-C10-C11 -180°, 0.3
3: C2-C3-C4-C5 70°; C3-C4-C5-O6 29°; C4-C5-O7-N8 -176°; C5-O7-N8-C9 -178°; N8-C9-C10-C11 -180°, 3.0
4: C2-C3-C4-C5 71°; C3-C4-C5-O6 23°; C4-C5-O7-N8 -176°; C5-O7-N8-C9 178°; N8-C9-C10-C11 179°, 3.1
5: C2-C3-C4-C5 -73°; C3-C4-C5-O6 -8°; C4-C5-O7-N8 2°; C5-O7-N8-C9 -179°; N8-C9-C10-C11 -180°, 4.4

C#CCCC(=O)O/N=C\C(=C)C

1: C2-C3-C4-C5 -180°; C3-C4-C5-O6 0°; C4-C5-O7-N8 180°; C5-O7-N8-C9 180°; N8-C9-C10-C11 180°, 0.0
2: C2-C3-C4-C5 -73°; C3-C4-C5-O6 -8°; C4-C5-O7-N8 2°; C5-O7-N8-C9 -179°; N8-C9-C10-C11 -180°, 0.9
3: C2-C3-C4-C5 -70°; C3-C4-C5-O6 -32°; C4-C5-O7-N8 174°; C5-O7-N8-C9 170°; N8-C9-C10-C11 180°, 2.4
4: C2-C3-C4-C5 177°; C3-C4-C5-O6 -99°; C4-C5-O7-N8 2°; C5-O7-N8-C9 178°; N8-C9-C10-C11 -179°, 2.7

C#CCCC(=O)O/N=C\C(F)F

1: C2-C3-C4-C5 180°; C3-C4-C5-O6 0°; C4-C5-O7-N8 0°; C5-O7-N8-C9 -180°; N8-C9-C10-F11 -122°, 0.0
2: C2-C3-C4-C5 -180°; C3-C4-C5-O6 0°; C4-C5-O7-N8 -180°; C5-O7-N8-C9 -180°; N8-C9-C10-F11 -121°, 1.3
3: C2-C3-C4-C5 -73°; C3-C4-C5-O6 -9°; C4-C5-O7-N8 2°; C5-O7-N8-C9 -179°; N8-C9-C10-F11 -122°, 3.5
4: C2-C3-C4-C5 72°; C3-C4-C5-O6 9°; C4-C5-O7-N8 0°; C5-O7-N8-C9 -179°; N8-C9-C10-F11 106°, 3.5
5: C2-C3-C4-C5 -71°; C3-C4-C5-O6 -10°; C4-C5-O7-N8 3°; C5-O7-N8-C9 -179°; N8-C9-C10-F11 116°, 3.6